Computed enthalpies of isomers (gas phase, 298.15 K)

C7H8N2O3 (±0.2 kcal/mol)

{"isomer": "NC(=O)/C(Cc1ccco1)=N/O", "enthalpy_above_the_lowest_of_these_kcal_per_mol": 0.0}
{"isomer": "NC(=O)/C(Cc1ccco1)=N\\O", "enthalpy_above_the_lowest_of_these_kcal_per_mol": 2.0}

C6H6FN3 (±0.5 kcal/mol)

{"isomer": "N#CCc1cc(CF)[nH]n1", "enthalpy_above_the_lowest_of_these_kcal_per_mol": 0.0}
{"isomer": "C#Cc1[nH]nc(F)c1CN", "enthalpy_above_the_lowest_of_these_kcal_per_mol": 37.0}